Calculated reaction enthalpies from bond strengths (gas phase, 298.15 K, bond dissociation enthalpies in kcal/mol, from a machine-learned potential, ±0.5 kcal/mol):

C=CC(=C)CCl + hydrogen peroxide (OO) → water (O) + C=C(C=CO)CCl; broken H-C in C=CC(=C)CCl 111.4, O-O in hydrogen peroxide (OO) 50.1; formed H-O in water (O) 118.6, C-O in C=C(C=CO)CCl 109.9; ΔH 161.5 - 228.5 = -67.0 kcal/mol